# Conformers of FC(F)(F)[C@H]1O[C@@H]1Cc1ccccc1 (calculated, isolated molecules, atoms numbered as in the SMILES, hydrogens last, ±0.4 kJ/mol)

conformer	shape	energy above the lowest (kJ/mol)
1	F1-C2-C5-O6 76°; O6-C7-C8-C9 -50°; C7-C8-C9-C10 -101°	0.00
2	F1-C2-C5-O6 -165°; O6-C7-C8-C9 81°; C7-C8-C9-C10 -68°	2.33
3	F1-C2-C5-O6 -166°; O6-C7-C8-C9 -163°; C7-C8-C9-C10 -90°	2.46
4	F1-C2-C5-O6 -167°; O6-C7-C8-C9 -162°; C7-C8-C9-C10 -84°	2.54
5	F1-C2-C5-O6 74°; O6-C7-C8-C9 -163°; C7-C8-C9-C10 -79°	2.72